Calculated positions (Å), relaxed positions (Å), forces (meV/Å, ±9) and work on the way back, half of force times distance (meV), distorted molecules. Atoms in the order of the SMILES, hydrogens last

C#CCC#CCCN

C1: at (-2.944, -2.235, -0.633); relaxed (-2.848, -2.212, -0.687); force (5291, -739, 1788); work (197)
C2: at (-1.776, -2.392, -0.088); relaxed (-1.844, -2.278, -0.025); force (-8321, 1606, -3763); work (256)
C3: at (-0.654, -2.384, 0.761); relaxed (-0.624, -2.359, 0.783); force (1710, 1744, -2926); work (15)
C4: at (0.172, -1.161, 0.669); relaxed (0.241, -1.189, 0.608); force (5086, 2936, -1676); work (185)
C5: at (1.163, -0.350, 0.379); relaxed (0.957, -0.229, 0.461); force (-6452, -3252, 1758); work (540)
C6: at (1.757, 0.960, 0.156); relaxed (1.749, 0.981, 0.252); force (1863, 840, 4432); work (214)
C7: at (0.853, 2.285, -0.015); relaxed (0.851, 2.213, 0.065); force (4588, -2355, 4667); work (267)
N8: at (-0.033, 2.126, -0.961); relaxed (-0.083, 2.141, -1.045); force (-4693, -799, -8249); work (458)
H9: at (-3.767, -2.163, -1.352); relaxed (-3.732, -2.152, -1.271); force (788, -159, 800); work (45)
H10: at (-0.903, -2.613, 1.677); relaxed (-0.897, -2.459, 1.834); force (-1791, -291, 5177); work (379)
H11: at (-0.233, -3.308, 0.547); relaxed (-0.075, -3.262, 0.514); force (2309, -1447, -950); work (165)
H12: at (2.346, 1.237, 1.267); relaxed (2.416, 1.137, 1.103); force (-937, -934, -3156); work (273)
H13: at (2.476, 0.704, -0.612); relaxed (2.378, 0.852, -0.631); force (554, 1167, -369); work (63)
H14: at (0.303, 2.431, 0.888); relaxed (0.279, 2.372, 0.979); force (-88, -198, 1162); work (60)
H15: at (1.657, 3.094, 0.074); relaxed (1.486, 3.088, -0.074); force (-1439, -492, -1429); work (230)
H16: at (0.379, 1.946, -1.896); relaxed (0.417, 2.034, -1.919); force (201, 915, 640); work (37)
H17: at (-0.729, 1.319, -1.074); relaxed (-0.669, 1.321, -0.947); force (1330, 1457, 2098); work (175)

Sum of the work: 3558 meV. Energy above the relaxed shape: 3529 meV

CC#CCC(=O)C(=O)Cc1cccs1

C1: at (-2.621, -0.755, -1.283); relaxed (-2.635, -0.728, -1.375); force (3656, 159, -3799); work (151)
C2: at (-2.002, 0.521, -0.997); relaxed (-1.930, 0.492, -0.996); force (2894, 3185, 2195); work (59)
C3: at (-1.340, 1.520, -0.611); relaxed (-1.361, 1.511, -0.692); force (-5376, -8051, -3476); work (233)
C4: at (-0.580, 2.587, -0.404); relaxed (-0.570, 2.665, -0.269); force (1330, 2115, 7943); work (625)
C5: at (0.748, 2.070, 0.479); relaxed (0.670, 2.142, 0.425); force (-4840, -639, -18073); work (654)
O6: at (0.858, 2.287, 1.512); relaxed (0.909, 2.297, 1.599); force (2484, 2869, 17495); work (839)
C7: at (1.690, 1.452, -0.465); relaxed (1.675, 1.397, -0.464); force (3711, -4047, -2390); work (82)
O8: at (1.855, 1.667, -1.668); relaxed (1.831, 1.753, -1.608); force (-1143, 892, 1884); work (109)
C9: at (2.504, 0.246, 0.146); relaxed (2.430, 0.264, 0.192); force (-5047, 1157, 4340); work (297)
C10: at (1.437, -0.971, 0.489); relaxed (1.479, -0.866, 0.462); force (2248, 3168, -1258); work (231)
C11: at (0.745, -1.155, 1.646); relaxed (0.758, -1.106, 1.598); force (-69, -1163, -1028); work (-4)
C12: at (-0.115, -2.343, 1.542); relaxed (-0.106, -2.228, 1.477); force (3097, 3751, -679); work (252)
C13: at (0.007, -2.825, 0.329); relaxed (-0.029, -2.812, 0.245); force (-1274, -2368, -3294); work (146)
S14: at (0.977, -2.016, -0.821); relaxed (1.086, -2.001, -0.768); force (588, 466, 1672); work (80)
H15: at (-2.053, -1.159, -2.315); relaxed (-2.159, -1.191, -2.238); force (-1287, 531, 2870); work (170)
H16: at (-2.652, -1.462, -0.519); relaxed (-2.620, -1.443, -0.555); force (257, -1067, 1180); work (-27)
H17: at (-3.540, -0.529, -1.637); relaxed (-3.671, -0.511, -1.628); force (-3317, 234, -934); work (215)
H18: at (-0.206, 3.083, -1.176); relaxed (-0.266, 3.249, -1.138); force (1077, 2409, -3285); work (105)
H19: at (-1.141, 3.158, 0.464); relaxed (-1.115, 3.298, 0.428); force (1280, 8, -1954); work (52)
H20: at (3.254, -0.075, -0.440); relaxed (3.240, -0.034, -0.471); force (2504, -943, -2125); work (-4)
H21: at (2.849, 0.661, 1.146); relaxed (2.838, 0.616, 1.138); force (-56, -886, -1076); work (25)
H22: at (0.844, -0.485, 2.466); relaxed (0.844, -0.492, 2.483); force (46, 147, 642); work (5)
H23: at (-0.743, -2.555, 2.284); relaxed (-0.745, -2.588, 2.268); force (-2381, -1464, 2586); work (6)
H24: at (-0.526, -3.612, -0.174); relaxed (-0.554, -3.681, -0.113); force (-385, -464, 568); work (39)

Sum of the work: 4339 meV. Energy above the relaxed shape: 4299 meV